**Conformers (calculated, gas phase, atoms numbered as in the SMILES, hydrogens last, ±0.004 eV)**

C(=N/[C@@H]1CCNC1)/[C@H]1CC[C@H]2CCSC[C@H]2C1:

conformer  shape                                                                                                                                  ΔE (eV)
1          C1-N2-C3-C4 -130°; N2-C1-C8-C9 161°; C1 on C8 axial; C12 on C11 equatorial; C15 on C16 axial; C10 on C11 axial; C17 on C16 equatorial  0.000
2          C1-N2-C3-C4 -87°; N2-C1-C8-C9 133°                                                                                                     0.134
3          C1-N2-C3-C4 -90°; N2-C1-C8-C9 126°                                                                                                     0.182
4          C1-N2-C3-C4 -170°; N2-C1-C8-C9 25°; C1 on C8 axial; C12 on C11 equatorial; C15 on C16 axial; C10 on C11 axial; C17 on C16 equatorial   0.213

C(=N\[C@@H]1CCNC1)/[C@@H]1CC[C@@H]2CCSC[C@H]2C1:

conformer  shape                                                                                                                                             ΔE (eV)
1          C1-N2-C3-C4 -118°; N2-C1-C8-C9 -6°; C1 on C8 axial; C12 on C11 equatorial; C15 on C16 equatorial; C10 on C11 equatorial; C17 on C16 equatorial    0.000
2          C1-N2-C3-C4 -118°; N2-C1-C8-C9 -6°; C1 on C8 axial; C12 on C11 equatorial; C15 on C16 equatorial; C10 on C11 equatorial; C17 on C16 equatorial    0.000
3          C1-N2-C3-C4 -123°; N2-C1-C8-C9 -5°; C1 on C8 axial; C12 on C11 equatorial; C15 on C16 equatorial; C10 on C11 equatorial; C17 on C16 equatorial    0.044
4          C1-N2-C3-C4 -119°; N2-C1-C8-C9 -112°; C1 on C8 axial; C12 on C11 equatorial; C15 on C16 equatorial; C10 on C11 equatorial; C17 on C16 equatorial  0.068

C(=N\[C@@H]1CCNC1)/c1cccc(CCc2ccccc2)c1:

conformer  shape                                                                                                  ΔE (eV)
1          C1-N2-C3-C4 -122°; N2-C1-C8-C9 -174°; C11-C12-C13-C14 94°; C12-C13-C14-C15 62°; C13-C14-C15-C16 -101°  0.000
2          C1-N2-C3-C4 -130°; N2-C1-C8-C9 0°; C11-C12-C13-C14 85°; C12-C13-C14-C15 60°; C13-C14-C15-C16 81°       0.010
3          C1-N2-C3-C4 -130°; N2-C1-C8-C9 -2°; C11-C12-C13-C14 87°; C12-C13-C14-C15 63°; C13-C14-C15-C16 -94°     0.011
4          C1-N2-C3-C4 -129°; N2-C1-C8-C9 -2°; C11-C12-C13-C14 94°; C12-C13-C14-C15 -62°; C13-C14-C15-C16 -80°    0.028
5          C1-N2-C3-C4 -129°; N2-C1-C8-C9 -2°; C11-C12-C13-C14 -99°; C12-C13-C14-C15 -179°; C13-C14-C15-C16 88°   0.061

C(=N\[C@@H]1CCNC[C@@H](Cc2nnon2)C1)/n1cncn1:

conformer  shape                                                                       ΔE (eV)
1          C1-N2-C3-C4 -125°; C7-C8-C9-C10 -68°; C8-C9-C10-N11 -71°; N2-C1-N16-C17 0°  0.000
2          C1-N2-C3-C4 -121°; C7-C8-C9-C10 -63°; C8-C9-C10-N11 -57°; N2-C1-N16-C17 2°  0.008
3          C1-N2-C3-C4 -125°; C7-C8-C9-C10 -179°; C8-C9-C10-N11 65°; N2-C1-N16-C17 1°  0.010
4          C1-N2-C3-C4 -120°; C7-C8-C9-C10 -67°; C8-C9-C10-N11 86°; N2-C1-N16-C17 1°   0.035
5          C1-N2-C3-C4 96°; C7-C8-C9-C10 -57°; C8-C9-C10-N11 -65°; N2-C1-N16-C17 1°    0.040